Bond lengths and angles, calculated (isolated molecules, atoms numbered as in the SMILES, hydrogens last)

COC[C@]12CCNC[C@H]1[C@@H](C(N)=O)[C@H](C(N)=O)N2:

bond: length (Å)
C1-O2: 1.408
O2-C3: 1.405
C3-C4: 1.521
C4-C5: 1.529
C5-C6: 1.518
C6-N7: 1.466
N7-C8: 1.464
C8-C9: 1.530
C9-C10: 1.551
C10-C11: 1.523
C11-N12: 1.338
C11=O13: 1.231
C10-C14: 1.573
C14-C15: 1.526
C15-N16: 1.349
C15=O17: 1.220
C14-N18: 1.448
C9-C4: 1.547
N18-C4: 1.459
C1-H19: 1.086
C1-H20: 1.095
C1-H21: 1.094
C3-H22: 1.099
C3-H23: 1.098
C5-H24: 1.088
C5-H25: 1.093
C6-H26: 1.098
C6-H27: 1.089
N7-H28: 1.012
C8-H29: 1.097
C8-H30: 1.091
C9-H31: 1.095
C10-H32: 1.091
N12-H33: 1.005
N12-H34: 1.023
C14-H35: 1.092
N16-H36: 1.004
N16-H37: 1.014
N18-H38: 1.016

angle: value (degrees)
C1-O2-C3: 111.3
O2-C3-C4: 110.6
C3-C4-C5: 111.6
C3-C4-C9: 109.6
C3-C4-N18: 110.0
C5-C4-C9: 110.3
C5-C4-N18: 109.6
C9-C4-N18: 105.6
C4-C5-C6: 111.9
C5-C6-N7: 109.2
C6-N7-C8: 112.4
N7-C8-C9: 112.4
C8-C9-C10: 121.1
C8-C9-C4: 113.6

COC[C@]12CCNC[C@H]1[C@@H](C(N)=O)[C@@H](C(N)=O)N2:

bond: length (Å)
C1-O2: 1.409
O2-C3: 1.412
C3-C4: 1.525
C4-C5: 1.525
C5-C6: 1.538
C6-N7: 1.468
N7-C8: 1.457
C8-C9: 1.531
C9-C10: 1.545
C10-C11: 1.516
C11-N12: 1.357
C11=O13: 1.223
C10-C14: 1.536
C14-C15: 1.515
C15-N16: 1.350
C15=O17: 1.219
C14-N18: 1.465
C9-C4: 1.566
N18-C4: 1.481
C1-H19: 1.094
C1-H20: 1.094
C1-H21: 1.086
C3-H22: 1.098
C3-H23: 1.096
C5-H24: 1.092
C5-H25: 1.092
C6-H26: 1.088
C6-H27: 1.092
N7-H28: 1.012
C8-H29: 1.091
C8-H30: 1.091
C9-H31: 1.093
C10-H32: 1.088
N12-H33: 1.003
N12-H34: 1.006
C14-H35: 1.095
N16-H36: 1.003
N16-H37: 1.004
N18-H38: 1.017

angle: value (degrees)
C1-O2-C3: 111.4
O2-C3-C4: 111.1
C3-C4-C5: 112.4
C3-C4-C9: 111.5
C3-C4-N18: 105.5
C5-C4-C9: 110.7
C5-C4-N18: 109.8
C9-C4-N18: 106.6
C4-C5-C6: 113.5
C5-C6-N7: 114.1
C6-N7-C8: 111.5
N7-C8-C9: 111.1
C8-C9-C10: 117.2
C8-C9-C4: 112.0

COC[C@]12CCS[C@@]1(NS(=O)(=O)c1ccc3c(c1)CCC3)NCS2:

bond: length (Å)
C1-O2: 1.414
O2-C3: 1.413
C3-C4: 1.524
C4-C5: 1.525
C5-C6: 1.516
C6-S7: 1.812
S7-C8: 1.859
C8-N9: 1.444
N9-S10: 1.647
S10=O11: 1.426
S10=O12: 1.428
S10-C13: 1.754
C13:C14: 1.392
C14:C15: 1.392
C15:C16: 1.387
C16:C17: 1.398
C17:C18: 1.384
C17-C19: 1.507
C19-C20: 1.539
C20-C21: 1.538
C8-N22: 1.442
N22-C23: 1.433
C23-S24: 1.844
C8-C4: 1.585
C18:C13: 1.395
S24-C4: 1.827
C21-C16: 1.506
C1-H25: 1.093
C1-H26: 1.086
C1-H27: 1.093
C3-H28: 1.096
C3-H29: 1.095
C5-H30: 1.090
C5-H31: 1.090
C6-H32: 1.088
C6-H33: 1.088
N9-H34: 1.011
C14-H35: 1.079
C15-H36: 1.082
C18-H37: 1.081
C19-H38: 1.093
C19-H39: 1.089
C20-H40: 1.091
C20-H41: 1.088
C21-H42: 1.089
C21-H43: 1.093
N22-H44: 1.015
C23-H45: 1.085
C23-H46: 1.087

angle: value (degrees)
C1-O2-C3: 111.3
O2-C3-C4: 109.6
C3-C4-C5: 112.5
C3-C4-C8: 112.4
C3-C4-S24: 107.1
C5-C4-C8: 108.6
C5-C4-S24: 111.6
C8-C4-S24: 104.3
C4-C5-C6: 107.3
C5-C6-S7: 105.3
C6-S7-C8: 95.2
S7-C8-N9: 113.3
S7-C8-N22: 109.4
S7-C8-C4: 104.9